**Electron affinities of radicals, computed (isolated molecules, 298.15 K, ±0.7 kcal/mol)**

radical: anion, electron affinity (kcal/mol)
- CCc1c(S)cnnc1N([O])CNc1nc2c(o1)CCC2: CCc1c(S)cnnc1N([O-])CNc1nc2c(o1)CCC2, 43.5
- [CH2]C(=O)Nc1c(C)c(F)nc(S)c1CC: [CH2-]C(=O)Nc1c(C)c(F)nc(S)c1CC, 53.9
- CCc1c(S)cnnc1N(O)C[N]c1nc2c(o1)CCC2: CCc1c(S)cnnc1N(O)C[N-]c1nc2c(o1)CCC2, 56.9
- CCC1=C([Si](C)(C)CCOC(N)=O)[N]C=C1OC: CCc1c(OC)c[n-]c1[Si](C)(C)CCOC(N)=O, 59.2
- CCc1c([S])nc(F)c(C)c1NC(C)=O: CCc1c([S-])nc(F)c(C)c1NC(C)=O, 68.3
- CCc1c([S])cnnc1N(O)CNc1nc2c(o1)CCC2: CCc1c([S-])cnnc1N(O)CNc1nc2c(o1)CCC2, 74.1
- CCc1c(OC)c[nH]c1[Si](C)(C)CCOC([NH])=O: CCc1c(OC)c[nH]c1[Si](C)(C)CCOC([NH-])=O, 76.3
- CCc1c(S)nc(F)c(C)c1[N]C(C)=O: CCc1c(S)nc(F)c(C)c1[N-]C(C)=O, 78.8